A distorted molecule, calculated positions (Å) and forces (eV/Å, ±0.009). Atoms in the order of the SMILES, hydrogens last

# O=CCC(O)(O)c1ccncc1

Energy above the relaxed shape: 0.39 eV

atom x y z Fx Fy Fz
O1 -1.37 0.60 3.37 0.00 -0.02 -0.01
C2 -0.94 -0.46 2.98 -0.01 0.01 0.04
C3 -0.27 -0.66 1.64 0.03 0.00 -0.05
C4 -0.66 0.37 0.58 0.12 0.16 0.07
O5 -2.03 0.12 0.34 0.05 0.00 -0.05
O6 -0.45 1.67 1.02 0.01 -0.02 -0.05
C7 0.17 0.17 -0.67 -1.71 -1.73 -0.33
C8 1.27 0.86 -0.99 1.85 5.05 4.34
C9 2.04 0.68 -2.07 0.64 -1.06 -2.05
N10 1.73 -0.28 -2.96 0.13 -0.24 -0.46
C11 0.65 -1.01 -2.70 0.08 0.02 -0.06
C12 -0.16 -0.83 -1.58 -0.39 -0.32 0.02
H13 -0.99 -1.35 3.63 0.00 0.01 -0.01
H14 0.81 -0.62 1.81 -0.01 0.00 0.00
H15 -0.49 -1.67 1.28 0.00 0.00 0.00
H16 -2.34 0.82 -0.24 0.00 0.00 0.00
H17 -0.87 1.73 1.89 -0.01 0.00 0.03
H18 1.58 1.73 -0.25 -0.67 -1.87 -1.58
H19 2.91 1.27 -2.30 -0.10 0.04 0.17
H20 0.41 -1.78 -3.42 -0.01 0.00 0.01
H21 -1.04 -1.45 -1.43 0.00 -0.03 -0.05